Calculated tautomers (gas phase, 298.15 K, machine-learned potential, ±2 kJ/mol):

tautomer A: tautomer B, ΔH (A to B) (kJ/mol), ΔG (A to B) (kJ/mol)
O=C(O)C=CNCc1ccccc1: O=C(O)CC=NCc1ccccc1, 22.0, 20.6
OC(O)=CC=NCc1ccccc1: O=C(O)CC=NCc1ccccc1, -32.7, -35.7